Computed geometry and vibrations (isolated molecules, Å, at the energy minimum)

CC(=O)c1c(N(C)[C@@H](Cl)CN)cc(NO)c2[nH]nc(CCO)c12, C14H20ClN5O3:

43
CC(=O)c1c(N(C)[C@@H](Cl)CN)cc(NO)c2[nH]nc(CCO)c12 C14H20ClN5O3
C 1.1456 -1.4608 -1.8469
C -0.1578 -1.1753 -1.1560
O -1.2009 -1.6973 -1.4890
C -0.0943 -0.2122 -0.0045
C -0.1256 1.1432 -0.2642
N -0.3026 1.5496 -1.6230
C 0.5116 2.6788 -2.0517
C -1.6551 1.5527 -2.0561
Cl -2.5951 3.0230 -1.4212
C -1.8270 1.5408 -3.5708
N -1.2130 0.3985 -4.2236
C -0.0257 2.0923 0.7767
C 0.1437 1.7109 2.0915
N 0.3965 2.6845 3.0807
O -0.1540 2.2870 4.3420
C 0.1522 0.3317 2.3604
N 0.2946 -0.3636 3.5179
N 0.2192 -1.6970 3.3164
C 0.0717 -1.8833 2.0140
C 0.0501 -3.2716 1.4623
C 1.4285 -3.9219 1.5509
O 1.8318 -4.1381 2.8858
C 0.0220 -0.6243 1.3373
H 1.6249 -0.5221 -2.1234
H 1.8122 -1.9703 -1.1479
H 0.9812 -2.0844 -2.7214
H 0.1122 3.6390 -1.7141
H 1.5158 2.5499 -1.6560
H 0.5712 2.6980 -3.1378
H -2.1670 0.7094 -1.6023
H -2.8948 1.5409 -3.7790
H -1.4274 2.4611 -3.9948
H -1.6076 -0.4631 -3.8663
H -0.2255 0.3664 -4.0047
H -0.0862 3.1450 0.5329
H -0.0830 3.5430 2.8346
H 0.5437 2.5349 4.9545
H 0.2303 0.0081 4.4458
H -0.2905 -3.2587 0.4278
H -0.6545 -3.8770 2.0328
H 2.1617 -3.3012 1.0213
H 1.4060 -4.8983 1.0692
H 1.5607 -3.3684 3.4002

Vibrational wavenumbers, cm⁻¹: 22, 31, 42, 50, 60, 61, 76, 91, 120, 122, 130, 152, 156, 159, 177, 192, 194, 211, 227, 245, 269, 269, 305, 315, 356, 360, 372, 382, 396, 425, 460, 468, 483, 496, 518, 553, 564, 568, 601, 623, 668, 696, 702, 710, 721, 734, 794, 804, 843, 874, 883, 890, 922, 957, 965, 988, 1018, 1039, 1052, 1055, 1078, 1097, 1106, 1120, 1144, 1151, 1164, 1189, 1203, 1216, 1233, 1246, 1256, 1272, 1306, 1327, 1353, 1367, 1373, 1381, 1385, 1392, 1393, 1406, 1419, 1433, 1454, 1456, 1459, 1466, 1478, 1486, 1490, 1493, 1509, 1517, 1528, 1530, 1554, 1637, 1668, 1677, 1755, 2983, 3019, 3036, 3065, 3074, 3094, 3102, 3110, 3121, 3121, 3138, 3141, 3155, 3185, 3498, 3502, 3579, 3702, 3743, 3813
Zero-point energy: 9.482 eV
Entropy at 298.15 K (vibrations below 60 cm^-1 counted as 60): 689.9 J/(mol K)
Rotational constants (GHz): 0.324, 0.181, 0.128

CP(C)[C@@H](CN)CBr, C5H13BrNP:

21
CP(C)[C@@H](CN)CBr C5H13BrNP
C 1.5554 -1.0436 1.5923
P 0.5054 0.3664 1.0572
C -1.0071 -0.0559 2.0130
C -0.0289 -0.2606 -0.6191
C -1.1765 0.5834 -1.1739
N -0.7440 1.9579 -1.4105
C 1.1694 -0.2578 -1.5460
Br 0.7807 -1.1618 -3.2364
H 1.7470 -0.9426 2.6602
H 1.0702 -2.0043 1.4098
H 2.5172 -1.0246 1.0834
H -1.8051 0.6523 1.7977
H -0.7740 0.0215 3.0748
H -1.3581 -1.0674 1.8006
H -0.3843 -1.2875 -0.4856
H -2.0363 0.4988 -0.5005
H -1.4790 0.1600 -2.1319
H -0.5577 2.4345 -0.5374
H -1.4637 2.4776 -1.8922
H 2.0160 -0.7993 -1.1389
H 1.4534 0.7531 -1.8165

Vibrational wavenumbers, cm⁻¹: 34, 58, 115, 141, 185, 209, 211, 230, 262, 265, 271, 296, 363, 565, 630, 691, 722, 730, 824, 829, 858, 878, 900, 937, 966, 1000, 1065, 1128, 1150, 1182, 1226, 1290, 1317, 1318, 1332, 1371, 1423, 1464, 1469, 1472, 1476, 1485, 1523, 1655, 2999, 3023, 3026, 3027, 3080, 3112, 3112, 3114, 3129, 3132, 3184, 3505, 3598
Zero-point energy: 4.870 eV
Entropy at 298.15 K (vibrations below 60 cm^-1 counted as 60): 445.9 J/(mol K)
Rotational constants (GHz): 1.843, 0.572, 0.482

O=N[C@@H](CCF)c1ccccc1, C9H10FNO:

22
O=N[C@@H](CCF)c1ccccc1 C9H10FNO
O 1.6157 3.0040 -0.8411
N 0.8527 2.4179 -0.1162
C 1.0713 0.9335 -0.1000
C 1.5781 0.6018 1.3032
C 1.8342 -0.8745 1.4788
F 2.8091 -1.2873 0.5776
C -0.2369 0.2712 -0.4319
C -0.2997 -0.6654 -1.4610
C -1.5014 -1.2949 -1.7691
C -2.6531 -0.9834 -1.0561
C -2.5986 -0.0427 -0.0323
C -1.3966 0.5798 0.2816
H 1.8297 0.6947 -0.8455
H 0.8396 0.9176 2.0429
H 2.4990 1.1545 1.4943
H 0.9385 -1.4625 1.2813
H 2.1999 -1.0912 2.4808
H 0.5972 -0.9060 -2.0161
H -1.5364 -2.0246 -2.5655
H -3.5883 -1.4671 -1.2986
H -3.4928 0.2078 0.5208
H -1.3612 1.3169 1.0720

Vibrational wavenumbers, cm⁻¹: 30, 43, 58, 108, 114, 191, 234, 314, 337, 409, 420, 468, 504, 546, 626, 648, 711, 768, 792, 861, 874, 914, 931, 973, 990, 1009, 1018, 1049, 1071, 1087, 1112, 1125, 1175, 1201, 1222, 1225, 1269, 1300, 1328, 1352, 1384, 1389, 1428, 1477, 1490, 1522, 1533, 1593, 1633, 1653, 3048, 3065, 3082, 3102, 3123, 3179, 3184, 3192, 3201, 3210
Zero-point energy: 4.767 eV
Entropy at 298.15 K (vibrations below 60 cm^-1 counted as 60): 442.2 J/(mol K)
Rotational constants (GHz): 1.198, 0.692, 0.544

C=C[C@@H](Br)Cc1cccs1, C8H9BrS:

19
C=C[C@@H](Br)Cc1cccs1 C8H9BrS
C -0.4614 2.4157 -0.9105
C -1.1672 1.6102 -0.1202
C -0.6985 1.1736 1.2208
Br -1.9150 1.9089 2.5819
C -0.6630 -0.3439 1.3945
C 0.2893 -0.9809 0.4314
C -0.0067 -1.7071 -0.6880
C 1.1484 -2.1179 -1.4095
C 2.3046 -1.6890 -0.8258
S 1.9924 -0.7930 0.6004
H -0.8219 2.6995 -1.8880
H 0.4965 2.8083 -0.5964
H -2.1271 1.2211 -0.4410
H 0.2683 1.6136 1.4533
H -0.3965 -0.5763 2.4253
H -1.6616 -0.7454 1.2183
H -1.0201 -1.9371 -0.9823
H 1.1218 -2.7035 -2.3151
H 3.3176 -1.8569 -1.1490

Vibrational wavenumbers, cm⁻¹: 27, 55, 63, 101, 180, 237, 266, 289, 324, 438, 515, 569, 584, 624, 693, 709, 754, 780, 837, 865, 872, 915, 944, 967, 1009, 1054, 1073, 1096, 1125, 1171, 1202, 1241, 1282, 1316, 1333, 1349, 1397, 1463, 1482, 1485, 1581, 1690, 3055, 3101, 3116, 3148, 3162, 3208, 3225, 3244, 3256
Zero-point energy: 3.997 eV
Entropy at 298.15 K (vibrations below 60 cm^-1 counted as 60): 436.2 J/(mol K)
Rotational constants (GHz): 1.832, 0.380, 0.358

CCC[C@@H](F)C(C)=O, C6H11FO:

19
CCC[C@@H](F)C(C)=O C6H11FO
C -2.4541 1.0690 -0.4306
C -0.9810 0.7650 -0.2028
C -0.5756 -0.5568 -0.8416
C 0.8922 -0.8877 -0.6637
F 1.6723 0.0983 -1.2627
C 1.2670 -1.0194 0.8067
C 2.2876 -0.0721 1.3633
O 0.7247 -1.8783 1.4649
H -3.0825 0.2833 -0.0113
H -2.6747 1.1387 -1.4959
H -2.7408 2.0115 0.0328
H -0.7791 0.7283 0.8708
H -0.3680 1.5675 -0.6153
H -1.1453 -1.3781 -0.4039
H -0.7922 -0.5373 -1.9111
H 1.1369 -1.8316 -1.1530
H 3.2239 -0.1709 0.8152
H 1.9517 0.9550 1.2217
H 2.4370 -0.2841 2.4167

Vibrational wavenumbers, cm⁻¹: 48, 82, 93, 164, 172, 238, 250, 288, 337, 468, 495, 526, 676, 748, 772, 862, 893, 973, 1000, 1023, 1061, 1101, 1141, 1160, 1256, 1275, 1308, 1335, 1351, 1373, 1398, 1414, 1420, 1468, 1477, 1478, 1502, 1509, 1516, 1779, 3032, 3038, 3049, 3052, 3074, 3075, 3101, 3114, 3120, 3123, 3171
Zero-point energy: 4.425 eV
Entropy at 298.15 K (vibrations below 60 cm^-1 counted as 60): 401.7 J/(mol K)
Rotational constants (GHz): 2.821, 1.293, 1.133

Nc1ccc(CC(=O)SCC2CC2)cc1, C12H15NOS:

30
Nc1ccc(CC(=O)SCC2CC2)cc1 C12H15NOS
N -2.8329 1.8928 4.4163
C -2.0740 1.0811 3.5692
C -2.6789 0.0768 2.8141
C -1.9108 -0.7645 2.0196
C -0.5266 -0.6346 1.9619
C 0.3028 -1.5271 1.0728
C 0.8470 -0.7296 -0.0958
O 1.8568 -0.0697 -0.0343
S -0.1779 -0.8131 -1.5368
C 0.7329 0.3288 -2.6063
C 1.8942 -0.3175 -3.3006
C 1.6469 -1.1014 -4.5539
C 2.3332 0.2366 -4.6264
C 0.0746 0.3711 2.7188
C -0.6847 1.2167 3.5128
H -3.7951 1.9902 4.1385
H -2.4181 2.7901 4.6057
H -3.7536 -0.0471 2.8512
H -2.4004 -1.5333 1.4356
H -0.3011 -2.3569 0.7070
H 1.1619 -1.9256 1.6119
H 0.0042 0.6936 -3.3307
H 1.0533 1.1577 -1.9776
H 2.6704 -0.6765 -2.6400
H 0.6270 -1.1609 -4.9062
H 2.2393 -1.9860 -4.7273
H 3.3896 0.2552 -4.8441
H 1.7713 1.0666 -5.0296
H 1.1481 0.4992 2.6762
H -0.1996 1.9873 4.0982

Vibrational wavenumbers, cm⁻¹: 18, 22, 31, 45, 75, 91, 145, 192, 228, 260, 275, 301, 348, 384, 397, 416, 418, 458, 503, 518, 607, 634, 651, 690, 731, 747, 780, 792, 802, 829, 846, 850, 857, 878, 942, 949, 951, 973, 994, 1034, 1048, 1057, 1075, 1099, 1129, 1145, 1149, 1200, 1202, 1217, 1224, 1229, 1263, 1282, 1303, 1307, 1344, 1360, 1410, 1452, 1473, 1475, 1478, 1519, 1558, 1634, 1657, 1675, 1736, 3058, 3060, 3117, 3121, 3142, 3147, 3168, 3172, 3183, 3185, 3190, 3229, 3242, 3566, 3668
Zero-point energy: 6.733 eV
Entropy at 298.15 K (vibrations below 60 cm^-1 counted as 60): 519.0 J/(mol K)
Rotational constants (GHz): 1.544, 0.205, 0.203